# Computed conformers of C#Cc1ccccc1/C=C(/C)[C@H]1[C@@H](/C=C\C)[C@@H](F)[C@@H]1CC (isolated molecules, atoms numbered as in the SMILES, hydrogens last, machine-learned potential, ±0.004 eV)

conformer	shape	relative energy (eV)
1	C7-C8-C9-C10 -47°; C9-C10-C12-C13 105°; C12-C13-C14-C15 -109°; C17-C19-C20-C21 -173°	0.000
2	C7-C8-C9-C10 53°; C9-C10-C12-C13 98°; C12-C13-C14-C15 -100°; C17-C19-C20-C21 -173°	0.028
3	C7-C8-C9-C10 -111°; C9-C10-C12-C13 93°; C12-C13-C14-C15 -108°; C17-C19-C20-C21 67°	0.037
4	C7-C8-C9-C10 -122°; C9-C10-C12-C13 52°; C12-C13-C14-C15 -147°; C17-C19-C20-C21 66°	0.048
5	C7-C8-C9-C10 -75°; C9-C10-C12-C13 -110°; C12-C13-C14-C15 -126°; C17-C19-C20-C21 75°	0.057